Electron affinities of radicals, computed (isolated molecules, 298.15 K, from a machine-learned potential, ±0.5 kcal/mol)

radical	anion	electron affinity (kcal/mol)
[NH]CC=CON=O	[NH-]CC=CON=O	26.9
CC(C)(C)CC=Cc1cccc(C([NH])=O)c1	CC(C)(C)CC=Cc1cccc(C([NH-])=O)c1	71.3